Conformers of CC(C)(C)c1ncoc1C(=O)CC(N)=O (calculated, isolated molecules, atoms numbered as in the SMILES, hydrogens last, ±0.004 eV):

| conformer | shape | relative energy (eV) |
| --- | --- | --- |
| 1 | C1-C2-C5-N6 -119°; O8-C9-C10-O11 180°; C9-C10-C12-C13 -125°; C10-C12-C13-N14 -50°; C12-C13-N14-H28 16°; hydrogen bond N14-H···O11 2.07 Å | 0.000 |
| 2 | C1-C2-C5-N6 -119°; O8-C9-C10-O11 179°; C9-C10-C12-C13 -166°; C10-C12-C13-N14 -26°; C12-C13-N14-H28 17°; hydrogen bond N14-H···O11 1.95 Å | 0.001 |
| 3 | C1-C2-C5-N6 -121°; O8-C9-C10-O11 -174°; C9-C10-C12-C13 67°; C10-C12-C13-N14 -166°; C12-C13-N14-H28 -175° | 0.087 |